Proton affinities of c1cc(C2CCC2)n[nH]1 (calculated, isolated molecules, 298.15 K, ±2 kJ/mol)

ion formed              atom  proton affinity (kJ/mol)
c1cc(C2CCC2)[nH+][nH]1  N     923.8